**Electron affinities of radicals (calculated, gas phase, 298.15 K, from a machine-learned potential, ±0.02 eV)**

| radical | anion | electron affinity (eV) |
| --- | --- | --- |
| Cc1ccc(C[NH])[nH]1 | Cc1ccc(C[NH-])[nH]1 | 1.217 |
| [NH]CCNc1cccc(S)c1 | [NH-]CCNc1cccc(S)c1 | 1.507 |
| CC[CH]C(=O)N(C)C[N+](=O)[O-] | CC[CH-]C(=O)N(C)C[N+](=O)[O-] | 2.032 |
| NCC[N]c1cccc(S)c1 | NCC[N-]c1cccc(S)c1 | 2.052 |
| CC1=CC=C(CN)[N]1 | Cc1ccc(CN)[n-]1 | 2.071 |
| O=Cc1cccc(C(=O)N[CH]C(=O)O)c1 | O=Cc1cccc(C(=O)N[CH-]C(=O)O)c1 | 2.137 |
| C=NOC(=O)[CH]Cl | C=NOC(=O)[CH-]Cl | 2.146 |
| NCCNc1cccc([S])c1 | NCCNc1cccc([S-])c1 | 2.250 |
| [CH2]S(=O)(=O)OCc1ccc(OC)cc1 | [CH2-]S(=O)(=O)OCc1ccc(OC)cc1 | 2.421 |
| O=Cc1cccc(C(=O)[N]CC(=O)O)c1 | O=Cc1cccc(C(=O)[N-]CC(=O)O)c1 | 4.129 |
| [O]C(=O)CNC(=O)c1cccc(C=O)c1 | O=Cc1cccc(C(=O)NCC(=O)[O-])c1 | 4.302 |